## Bridge cut from lithium fluoride, Li25F25, heated, 1.5 ps at each temperature, calculated

temperature (K),bonds left from before heating,pieces,outcome
300,100%,1,bends but holds
700,85%,1,bends but holds
1100,71%,1,rearranges
1600,38%,1,loses its order
2200,19%,1,loses its order

* * *

## Cactus cut from table salt, Na16Cl16, heated, 1.5 ps at each temperature

| temperature (K) | bonds left from before heating | pieces | outcome |
| --- | --- | --- | --- |
| 300 | 100% | 1 | bends but holds |
| 700 | 89% | 1 | bends but holds |
| 1100 | 82% | 1 | rearranges |
| 1600 | 55% | 1 | loses its order |
| 2200 | 42% | 2 | loses its order and sheds a piece |

Pieces at the end of 2200 K: Na10Cl10 and Na6Cl6

* * *

## Chain link cut from silver, Ag50

Root-mean-square spreads of the atoms along three axes (Å): as cut 5.3 × 4.9 × 1.0, relaxed 3.3 × 2.8 × 1.8

Energy released: 27.5 eV, error not measured

* * *

## Horse cut from diamond, C36H48, heated, 1.5 ps at each temperature

temperature (K)  bonds left from before heating  pieces  outcome
300              100%                            1       holds its shape
700              100%                            1       holds its shape
1100             100%                            1       holds its shape
1600             100%                            1       holds its shape
2200             100%                            1       holds its shape